Distorted molecules, calculated positions (Å), displacements from the relaxed shape (Å), forces (eV/Å, ±0.009) and work on the way back, half of force times distance (eV). Atoms in the order of the SMILES, hydrogens last

Cc1ccc(C(=O)C(=O)C(F)(F)F)cc1

Positions:
C1 -0.761 1.398 3.581
C2 -0.401 0.777 2.254
C3 0.344 -0.460 2.233
C4 0.617 -1.026 1.027
C5 0.186 -0.504 -0.220
C6 0.513 -1.167 -1.421
O7 1.236 -2.117 -1.489
C8 -0.116 -0.708 -2.801
O9 -1.230 -0.443 -2.876
C10 0.852 -0.735 -3.997
F11 2.037 -0.288 -3.639
F12 0.981 -1.998 -4.455
F13 0.383 0.023 -4.980
C14 -0.615 0.666 -0.132
C15 -0.836 1.324 1.051
H16 -1.637 0.992 4.014
H17 -0.960 2.477 3.431
H18 0.075 1.295 4.272
H19 0.663 -0.868 3.134
H20 1.177 -1.996 0.956
H21 -0.965 1.147 -1.052
H22 -1.436 2.239 1.098

Displacements:
C1 -0.012 -0.018 0.013
C2 0.020 0.015 -0.005
C3 0.031 -0.032 0.010
C4 0.018 0.024 0.006
C5 0.039 -0.010 -0.040
C6 -0.002 0.008 0.013
O7 -0.021 0.015 0.013
C8 -0.013 0.009 -0.043
O9 0.031 -0.013 0.018
C10 0.014 0.022 -0.009
F11 -0.009 0.013 0.020
F12 0.023 -0.007 0.004
F13 0.031 0.010 -0.029
C14 -0.029 -0.026 0.025
C15 0.024 0.012 -0.005
H16 0.006 0.026 0.009
H17 -0.020 -0.002 -0.010
H18 0.012 0.002 -0.010
H19 -0.005 -0.008 -0.015
H20 0.001 -0.033 -0.032
H21 -0.018 0.013 0.022
H22 -0.012 0.004 0.031

Forces:
C1 1.126 1.302 -0.896
C2 0.391 -1.326 0.541
C3 -1.553 2.677 -1.224
C4 1.069 -2.176 -1.420
C5 -1.636 2.027 3.125
C6 -0.209 0.360 -2.337
O7 1.050 -1.445 -0.080
C8 4.523 -1.065 2.117
O9 -4.766 1.173 -0.977
C10 -0.361 -0.831 -0.496
F11 0.390 0.162 0.047
F12 -0.022 0.661 0.120
F13 0.065 -0.060 0.002
C14 0.897 -0.106 -1.981
C15 -0.515 0.174 1.125
H16 -0.836 -0.671 0.368
H17 0.165 -0.489 0.170
H18 -0.163 0.017 0.078
H19 0.537 -0.764 1.340
H20 -0.477 1.087 0.248
H21 0.015 -0.351 0.364
H22 0.310 -0.355 -0.238

Work:
C1 0.024
C2 0.007
C3 0.073
C4 0.021
C5 0.105
C6 0.014
O7 0.022
C8 0.080
O9 0.090
C10 0.009
F11 0.000
F12 0.002
F13 -0.001
C14 0.036
C15 0.008
H16 0.010
H17 0.002
H18 0.001
H19 0.008
H20 0.022
H21 -0.002
H22 0.006

Sum of the work: 0.540 eV. Energy above the relaxed shape: 0.525 eV

CC(C)C/C=C\c1ccc(C#N)cc1

Positions:
C1 2.864 -1.646 -1.748
C2 2.249 -1.679 -0.355
C3 1.160 -2.741 -0.274
C4 1.696 -0.299 0.011
C5 1.220 -0.235 1.428
C6 0.074 0.280 1.895
C7 -0.974 0.961 1.121
C8 -0.682 1.855 0.085
C9 -1.696 2.479 -0.625
C10 -3.030 2.223 -0.303
C11 -4.081 2.865 -1.036
N12 -5.098 3.490 -1.748
C13 -3.338 1.351 0.743
C14 -2.316 0.737 1.448
H15 3.668 -0.911 -1.809
H16 2.109 -1.381 -2.490
H17 3.273 -2.619 -2.021
H18 3.034 -1.929 0.365
H19 0.713 -2.785 0.719
H20 1.557 -3.728 -0.512
H21 0.363 -2.518 -0.988
H22 0.887 -0.050 -0.680
H23 2.485 0.445 -0.142
H24 1.875 -0.705 2.155
H25 -0.137 0.164 2.952
H26 0.347 2.083 -0.148
H27 -1.463 3.172 -1.420
H28 -4.372 1.164 0.996
H29 -2.556 0.064 2.260

Displacements:
C1 0.000 0.000 0.000
C2 0.000 0.000 0.000
C3 0.000 0.000 0.000
C4 0.000 0.000 0.000
C5 0.000 0.000 0.000
C6 0.000 0.000 0.000
C7 0.000 0.000 0.000
C8 0.000 0.000 0.000
C9 0.000 0.000 0.000
C10 0.000 0.000 0.000
C11 0.000 0.000 0.000
N12 -0.170 0.104 -0.119
C13 0.000 0.000 0.000
C14 0.000 0.000 0.000
H15 0.000 0.000 0.000
H16 0.000 0.000 0.000
H17 0.000 0.000 0.000
H18 0.000 0.000 0.000
H19 0.000 0.000 0.000
H20 0.000 0.000 0.000
H21 0.000 0.000 0.000
H22 0.000 0.000 0.000
H23 0.000 0.000 0.000
H24 0.000 0.000 0.000
H25 0.000 0.000 0.000
H26 0.000 0.000 0.000
H27 0.000 0.000 0.000
H28 0.000 0.000 0.000
H29 0.000 0.000 0.000

Forces:
C1 0.027 -0.003 0.014
C2 0.001 0.001 -0.049
C3 -0.045 -0.002 0.023
C4 -0.005 0.006 -0.029
C5 -0.014 0.010 0.010
C6 0.002 -0.004 0.024
C7 0.028 0.000 -0.020
C8 -0.005 0.025 -0.019
C9 0.180 0.030 -0.041
C10 -0.301 0.162 -0.183
C11 -8.677 5.333 -6.082
N12 8.887 -5.460 6.226
C13 -0.047 -0.102 0.125
C14 -0.058 -0.004 0.012
H15 -0.017 -0.011 -0.003
H16 -0.001 0.001 -0.002
H17 -0.008 0.016 0.009
H18 0.011 -0.004 0.015
H19 0.010 0.002 -0.016
H20 0.007 0.002 -0.007
H21 0.019 -0.003 0.012
H22 0.011 -0.002 0.006
H23 -0.005 -0.005 0.002
H24 0.000 -0.002 0.006
H25 -0.001 -0.003 -0.009
H26 -0.008 0.000 -0.005
H27 -0.006 0.005 -0.005
H28 0.016 0.005 -0.008
H29 -0.004 0.007 -0.008

Work:
C1 0.000
C2 0.000
C3 0.000
C4 0.000
C5 0.000
C6 0.000
C7 0.000
C8 0.000
C9 0.000
C10 0.000
C11 0.000
N12 1.410
C13 0.000
C14 0.000
H15 0.000
H16 0.000
H17 0.000
H18 0.000
H19 0.000
H20 0.000
H21 0.000
H22 0.000
H23 0.000
H24 0.000
H25 0.000
H26 0.000
H27 0.000
H28 0.000
H29 0.000

Sum of the work: 1.410 eV. Energy above the relaxed shape: 1.833 eV

C=C[C@H](OC/C=C\[C@H]1CO1)S(C)(=O)=O

Positions:
C1 0.747 -2.401 -0.780
C2 1.667 -1.735 -0.849
C3 1.890 -0.082 -0.298
O4 0.495 -0.091 0.411
C5 0.932 0.849 1.401
C6 -0.191 1.189 2.316
C7 -1.646 0.856 2.023
C8 -2.109 0.143 1.003
C9 -3.387 -0.807 1.357
O10 -3.534 0.440 0.630
S11 1.938 0.852 -1.776
C12 0.329 0.923 -2.565
O13 1.894 2.334 -1.136
O14 2.917 0.520 -2.632
H15 0.749 -3.506 -1.095
H16 0.008 -2.254 -0.069
H17 2.503 -1.831 -1.576
H18 2.779 0.049 0.145
H19 1.733 0.413 2.120
H20 1.327 1.953 1.139
H21 -0.221 1.799 3.030
H22 -2.331 1.306 2.869
H23 -1.403 -0.228 0.152
H24 -3.766 -0.808 2.230
H25 -3.639 -1.647 0.580
H26 0.538 1.502 -3.460
H27 0.273 -0.342 -3.011
H28 -0.519 1.138 -1.926

Displacements:
C1 0.016 0.107 -0.120
C2 -0.042 -0.083 0.099
C3 0.115 0.181 0.101
O4 -0.160 -0.125 0.036
C5 0.022 -0.080 -0.054
C6 0.130 -0.018 0.069
C7 -0.054 0.014 -0.026
C8 0.064 0.107 0.043
C9 -0.039 -0.007 0.124
O10 -0.037 -0.009 0.065
S11 0.017 -0.092 -0.023
C12 -0.046 0.113 0.027
O13 -0.103 0.086 0.022
O14 -0.053 0.033 -0.013
H15 0.016 -0.003 -0.015
H16 0.082 -0.019 -0.075
H17 -0.016 0.090 0.036
H18 0.067 0.158 -0.006
H19 0.067 -0.069 0.009
H20 0.012 0.085 0.070
H21 -0.104 -0.019 -0.088
H22 -0.006 0.122 0.098
H23 0.133 0.011 0.017
H24 -0.019 0.022 -0.010
H25 -0.108 0.028 -0.042
H26 0.103 -0.015 -0.045
H27 0.017 -0.138 -0.048
H28 -0.096 0.054 -0.019

Forces:
C1 -13.267 -13.357 1.761
C2 17.533 13.881 -3.272
C3 -7.376 -7.207 -3.641
O4 5.742 3.408 -0.361
C5 -0.187 2.415 3.957
C6 -6.808 -6.082 -7.244
C7 6.531 5.211 6.892
C8 -4.349 -5.448 -4.809
C9 3.532 0.491 -9.693
O10 1.321 -0.245 0.680
S11 -7.474 10.435 7.055
C12 1.137 -5.727 -1.489
O13 0.884 -5.023 -2.191
O14 5.492 -2.568 -4.493
H15 -0.025 1.884 -0.274
H16 -1.744 0.602 0.976
H17 -0.396 -0.768 0.726
H18 2.733 0.590 2.490
H19 -0.829 0.279 -1.499
H20 -0.534 -2.716 -0.706
H21 1.086 4.824 5.900
H22 1.082 -1.117 -2.072
H23 -2.005 0.888 1.740
H24 -2.447 -0.111 6.150
H25 0.763 1.184 2.064
H26 -0.320 0.330 0.218
H27 -0.372 3.710 1.185
H28 0.293 0.233 -0.049

Work:
C1 0.926
C2 1.106
C3 1.260
O4 0.679
C5 0.205
C6 0.638
C7 0.229
C8 0.534
C9 0.672
O10 0.001
S11 0.625
C12 0.370
O13 0.286
O14 0.159
H15 0.001
H16 0.114
H17 0.018
H18 -0.131
H19 0.044
H20 0.143
H21 0.362
H22 0.173
H23 0.114
H24 0.009
H25 0.068
H26 0.024
H27 0.288
H28 0.007

Sum of the work: 8.924 eV. Energy above the relaxed shape: 9.457 eV